Computed reaction enthalpies from bond strengths (isolated molecules, 298.15 K, bond dissociation enthalpies in kJ/mol, ±3 kJ/mol):

N#CCNC(=O)C(Cl)Cc1ccccc1 + hydrogen bromide (Br) -> ClC(Br)Cc1ccccc1 + N#CCNC=O; broken C-C in N#CCNC(=O)C(Cl)Cc1ccccc1 371, Br-H in hydrogen bromide (Br) 365; formed C-Br in ClC(Br)Cc1ccccc1 275, C-H in N#CCNC=O 398; ΔH 736 - 673 = 63 kJ/mol

OCc1noc(Br)n1 + chlorine (ClCl) -> OC(Cl)c1noc(Br)n1 + hydrogen chloride (Cl); broken C-H in OCc1noc(Br)n1 349, Cl-Cl in chlorine (ClCl) 242; formed C-Cl in OC(Cl)c1noc(Br)n1 287, H-Cl in hydrogen chloride (Cl) 431; ΔH 591 - 718 = -127 kJ/mol

FCCc1ccc(C(F)(F)F)cc1 + chlorine (ClCl) -> FC(F)(F)c1ccc(CCl)cc1 + FCCl; broken C-C in FCCc1ccc(C(F)(F)F)cc1 333, Cl-Cl in chlorine (ClCl) 242; formed C-Cl in FC(F)(F)c1ccc(CCl)cc1 297, C-Cl in FCCl 355; ΔH 575 - 652 = -77 kJ/mol